**Geometry (computed, gas phase, Å, at the energy minimum)**

24
C9H14O
C -0.51 -0.32 -0.34
H 0.28 0.24 3.72
H 1.30 -2.82 -1.96
H -1.64 1.13 2.39
H 1.59 -0.99 -2.00
H -1.61 -0.23 -2.74
H -1.58 -0.18 -0.56
C 0.56 0.79 2.82
C -0.18 1.22 -2.12
H 0.36 2.12 -2.37
H 1.17 1.64 3.11
C 1.11 -0.16 1.74
C -1.09 0.69 -2.95
H -1.28 1.20 -3.88
H -0.50 1.91 1.27
O 0.20 0.77 -0.90
H -0.85 -1.10 1.61
C -0.66 1.05 1.92
H 1.59 -1.09 2.05
C 1.01 -1.83 -1.65
C -0.32 -0.26 1.17
C -0.05 -1.64 -0.86
H 1.76 0.37 1.04
H -0.63 -2.50 -0.52
SMILES: C=CO[C@@H](C=C)C1CCC1

26
C8H13NO3S
N -0.18 -1.33 2.57
O 1.18 1.99 -4.58
H -0.56 -2.67 4.71
C 0.07 1.68 -2.20
C 0.13 -1.86 4.92
S 1.17 1.02 -3.46
C -0.55 2.82 -2.48
H -0.42 3.28 -3.45
H 1.12 -2.28 5.11
H -0.81 0.09 -4.36
O 0.69 0.25 3.94
H -0.05 -1.00 -3.16
H -0.55 -2.26 2.50
C -0.48 -0.98 0.22
H -1.17 3.30 -1.74
C 0.12 -0.33 -4.00
H -0.19 -1.33 5.81
H 0.31 0.44 1.61
C 0.24 -0.87 3.79
C 0.08 1.03 -0.85
C -0.09 -0.54 1.42
O -0.44 -0.28 -0.95
H -0.52 1.62 -0.16
H 0.66 -0.83 -4.80
H -0.88 -1.97 0.07
H 1.11 0.99 -0.46
SMILES: C=C(CO/C=C/NC(C)=O)[S@@](C)=O

26
C8H13NO3S
H -0.70 0.35 1.15
C -2.16 0.69 -0.28
H -1.97 -2.15 3.12
C -1.42 1.47 -1.08
O -3.57 -0.95 1.43
H -0.65 -0.98 2.91
H -1.79 1.85 -2.02
C 0.57 -1.01 -2.25
H 0.64 -2.08 -2.07
H 0.11 -0.68 -3.17
H 1.78 1.89 -1.19
H -2.12 -0.54 3.80
N -1.67 0.18 0.91
C -1.73 -1.11 2.96
C 1.04 -0.13 -1.36
O -0.16 1.86 -0.69
H 4.03 -0.55 0.71
C 0.88 1.36 -1.51
H -3.17 0.43 -0.52
C 3.45 -0.22 -0.15
H 3.44 0.87 -0.18
O 1.27 -0.06 1.29
C -2.42 -0.64 1.70
H 3.84 -0.65 -1.07
S 1.78 -0.82 0.12
H 0.69 1.59 -2.56
SMILES: C=C(CO/C=C\NC(C)=O)[S@@](C)=O

31
C13H18
H 1.00 -2.68 -3.57
H -0.62 -1.52 -0.48
C 0.19 -1.99 -3.39
C 2.69 0.52 2.74
H 3.21 -1.49 2.21
C -1.26 -0.67 -0.23
H -1.80 2.05 0.19
H 0.20 0.83 -0.66
C -0.66 0.20 -2.51
H 1.41 -0.56 -2.48
C 0.12 -0.13 1.83
C -0.79 0.54 -1.02
H -1.96 0.30 1.58
H -1.60 -1.41 1.76
H -1.40 2.58 -1.44
H -0.43 1.11 -3.06
H -2.74 1.47 -1.18
H 0.95 -2.06 1.40
C 1.15 -1.07 1.79
H -1.63 -0.17 -2.89
C 0.39 1.14 2.33
C 2.42 -0.75 2.24
C -1.74 1.73 -0.85
H -0.40 1.87 2.37
C -1.25 -0.48 1.29
C 0.40 -0.82 -2.79
H 1.86 2.46 3.18
H -2.27 -0.94 -0.55
H 3.68 0.78 3.09
H -0.80 -2.29 -3.71
C 1.66 1.47 2.79
SMILES: C=CC[C@@H](C)CCc1ccccc1

22
C10H9NO2
H 2.63 -0.68 3.93
O 0.84 -1.29 -3.68
C 1.92 -0.07 3.43
C -0.36 -0.70 -0.90
O 2.41 -1.41 -2.18
H 0.95 -0.75 0.80
H -1.84 2.49 0.69
H -0.69 1.67 2.86
C -1.42 1.59 0.24
H 0.61 2.45 2.00
H -2.72 1.66 -1.46
C -0.38 0.92 0.89
C 0.23 -1.93 -1.53
C -1.92 1.13 -0.97
C 0.15 1.48 2.19
C 1.12 0.63 2.87
H 0.77 -2.54 -0.81
N 1.25 -1.52 -2.56
C -1.39 -0.02 -1.55
H -0.51 -2.51 -2.07
C 0.14 -0.23 0.31
H -1.77 -0.39 -2.49
SMILES: C#CCc1cccc(C[N+](=O)[O-])c1

17
C6H9FO
C -0.32 1.30 -1.02
H 1.10 -1.82 -0.49
C -0.24 -0.20 -1.05
H -1.00 0.68 1.40
H -1.14 -0.73 -1.35
H 0.27 1.80 -0.26
C 0.44 0.61 -2.12
O 1.47 -0.17 0.76
H 0.01 0.61 -3.11
F -1.71 -0.97 2.32
H 0.76 -1.79 1.93
C -0.65 -0.13 2.04
H -0.28 0.27 2.99
H 1.52 0.67 -2.08
H -1.27 1.76 -1.26
C 0.42 -0.93 1.37
C 0.61 -0.95 -0.08
SMILES: FC[C@@H]1O[C@@H]1C1CC1